**Proton affinities, calculated (isolated molecules, 298.15 K, ±2 kJ/mol)**

COC(S)(CP(C)C)OC

ion formed,atom,proton affinity (kJ/mol)
COC(S)(C[PH+](C)C)OC,P,970.3
COC(S)(CP(C)C)[OH+]C,O,854.7

COC([SiH3])(CC#N)OC

ion formed,atom,proton affinity (kJ/mol)
COC([SiH3])(CC#[NH+])OC,N,815.0
COC([SiH3])(CC#N)[OH+]C,O,804.5